## Calculated geometry (gas phase, Å, at the energy minimum)

25
C7H12BNO4
H 1.7534 0.8476 -1.0800
H -0.3243 1.5744 1.6982
H -0.1414 -0.5048 0.6965
H -0.3256 1.1233 -1.7570
C -1.4403 1.8090 -0.0767
C -0.8254 0.6955 -0.8845
H 3.9749 -0.8188 2.7077
H -1.4735 -2.9122 -3.1057
B 2.1383 -0.7625 2.0502
H 0.8105 -1.5492 3.2297
O 0.8456 -1.1158 2.3743
H -1.5800 2.9313 1.6929
H -2.7130 0.3168 -1.8693
H -2.3356 -0.8306 -0.5901
N 0.1656 -0.0663 -0.1610
H 3.4296 0.2808 0.4889
O -1.8737 -2.4067 -2.3867
O 3.0971 -1.0867 2.9768
C 1.4826 0.2886 -0.1903
C -1.9044 -0.2507 -1.4044
C -1.3414 -1.1716 -2.4534
O -0.5297 -0.8566 -3.2829
C -1.0969 2.1180 1.1719
C 2.4222 -0.0329 0.7329
H -2.2149 2.3803 -0.5781

Structure: C=C[C@H](CC(=O)O)N/C=C\B(O)O

33
C13H13N3O3S
H -2.2379 1.6241 0.1882
O -2.0410 -2.9386 1.7419
C 1.4375 0.4606 1.7402
H -3.5715 -0.4002 0.1515
C 0.0586 -0.3169 -1.4829
C -2.6613 -1.6711 1.6345
N 3.1782 -0.1354 0.4740
H -0.4951 3.3237 -0.3625
O 1.7116 2.9394 -1.5778
H -1.3705 -3.1389 -1.1954
H -1.9473 -0.9498 2.0300
C -1.0937 0.0387 -0.7619
H 3.6049 3.5218 -1.2536
C 2.5078 -1.1677 0.8547
C -2.9879 -1.3206 0.1914
C 1.0087 0.6486 -1.8130
H 1.9049 0.3821 -2.3537
C -1.3473 1.3478 -0.3596
C 2.4895 0.9380 1.0377
H -2.7172 -3.6157 1.6826
C 0.7795 1.9392 -1.3690
N -1.8003 -1.1375 -0.6078
C -0.3843 2.2949 -0.6719
H -3.5905 -2.1118 -0.2571
H -3.5716 -1.6194 2.2374
H 0.6483 0.9161 2.3058
C -1.0453 -2.1115 -1.2011
H 3.4066 1.7518 -1.3492
N 0.0601 -1.6776 -1.7472
S 2.9668 2.6052 0.8242
C 2.9681 2.6824 -0.9904
H 2.6882 -2.2003 0.6173
O 1.4433 -0.9013 1.6426

Structure: OCCn1cnc2cc(OCSc3cocn3)ccc21

40
C12H19BO6S2
H -0.6750 -1.1702 -1.9571
C 1.5173 3.1480 -0.7040
C 1.3261 1.6198 -0.7404
H -0.0571 -2.3868 2.3784
C 1.8142 -0.0690 -2.3934
H -2.4767 -2.7363 2.0716
H 1.2040 1.9266 -2.8336
C -1.2093 -0.2751 -1.6268
C 0.0423 0.0580 0.5515
S 0.0108 0.0142 2.3674
H 3.6685 -0.5040 -1.2856
O -1.0761 -2.9548 4.7629
C -0.6038 0.9553 -2.3022
H 3.0235 2.7602 0.3268
H 1.3957 -0.9852 -1.9800
C -1.2893 -0.2716 -0.0968
H -2.7726 -1.0023 2.1683
H -1.0923 1.8551 -1.9298
C -0.7575 -1.5975 2.6619
O 2.5467 0.9719 -0.4322
C 3.0528 0.3287 -1.6130
H -1.3392 -2.9353 5.6861
C 0.9068 1.1350 -2.1436
H -2.7402 -1.8425 -0.1843
C -1.8114 -1.6379 0.3526
O 2.5594 3.5549 0.0245
H -1.9880 0.5066 0.2247
H -2.2308 -0.3861 -1.9975
O 0.7869 3.9030 -1.2792
S -1.0249 0.7896 -4.0739
H -1.4061 0.1830 4.4994
H -0.5499 1.9812 -4.4549
B -1.0861 -1.7144 4.2087
C -2.0476 -1.7563 1.8500
O 0.4064 1.4072 0.2876
H 0.8298 -0.6195 0.2124
O -1.4410 -0.6496 4.9783
H 3.6700 1.0328 -2.1768
H -1.0971 -2.4086 0.0420
H 2.0111 -0.2284 -3.4502

Structure: O=C(O)[C@]12OCC[C@H]1[C@@H](S)C[C@H]1CC[C@H](B(O)O)S[C@@H]1O2

40
C12H19BO6S2
H -3.4861 -0.0483 -2.4677
H -2.4581 1.3918 -2.6293
H 2.0625 -2.0945 -1.1682
H 3.4528 2.0595 1.1802
O -0.5056 3.1124 1.8044
C 1.6341 1.7151 2.2532
O -3.5413 -0.2603 1.4568
H -0.8941 2.3595 2.2628
C 2.3823 0.4966 0.1739
H 1.8012 1.1888 -0.4430
C 1.2328 -1.4280 -0.9307
C 0.2737 -0.4706 1.2066
O -2.5221 0.5763 -0.7512
C 1.5440 -0.7562 0.4206
C -2.5476 -1.0247 1.0024
H 1.2311 -0.6722 -1.7166
C -0.0690 -2.2283 -1.0194
H -2.1763 -2.1109 -1.3103
H 2.0008 2.1151 3.2054
H 0.9419 4.4903 0.4904
H -3.6048 0.5046 0.8648
H 3.4228 0.5297 2.0594
H -0.4485 0.0776 -2.5485
S 0.5711 0.3389 2.7898
H -1.4952 -1.0634 -3.4029
H 3.2573 0.2130 -0.4152
B 0.8155 2.9009 1.5809
C -1.3458 -1.4025 -1.2392
S -0.0175 -3.3771 -2.4456
O -0.6228 0.3043 0.4009
C 2.8255 1.2073 1.4450
C -1.7249 -0.3989 -0.1398
H -0.2127 -2.8425 -0.1310
O -2.3013 -2.1059 1.4656
H -0.1995 -1.4071 1.4974
H 0.9920 -4.1271 -1.9914
C -2.5366 0.4058 -2.1800
H 2.1233 -1.4500 1.0368
C -1.3648 -0.5054 -2.4788
O 1.5101 3.7864 0.8111

Structure: O=C(O)[C@]12OCC[C@H]1[C@@H](S)C[C@H]1CC[C@@H](B(O)O)S[C@H]1O2